# Computed reaction enthalpies from bond strengths (gas phase, 298.15 K, bond dissociation enthalpies in kJ/mol, ±2 kJ/mol)

COc1cccc(S(=O)(=O)NCC(=O)O)c1 + N (ammonia) -> NC(=O)O + CNS(=O)(=O)c1cccc(OC)c1
Broken: C-C in COc1cccc(S(=O)(=O)NCC(=O)O)c1 366.9, N-H in N (ammonia) 448.6
Formed: C-N in NC(=O)O 435.2, C-H in CNS(=O)(=O)c1cccc(OC)c1 400.7
ΔH = 815.5 - 835.9 = -20.4 kJ/mol

C#Cc1nc(CC)co1 + CCl (chloromethane) -> CCC (propane) + C#Cc1nc(Cl)co1
Broken: C-C in C#Cc1nc(CC)co1 464.0, C-Cl in CCl (chloromethane) 349.7
Formed: C-C in CCC (propane) 372.4, C-Cl in C#Cc1nc(Cl)co1 418.2
ΔH = 813.7 - 790.6 = 23.1 kJ/mol